# Calculated bond dissociation enthalpies of CN=C(CCc1ccccc1)OC (isolated molecules, 298.15 K, ±2 kJ/mol)

bond	radicals formed	bond dissociation enthalpy (kJ/mol)
C-N	[CH3] (methyl radical) + COC(=[N])CCc1ccccc1	333
C-C	CN=[C]OC + [CH2]Cc1ccccc1	397
C-C	[CH2]C(=NC)OC + [CH2]c1ccccc1 (benzyl radical)	300
C-C	[CH2]CC(=NC)OC + [c]1ccccc1 (phenyl radical)	437
C-O	CN=[C]CCc1ccccc1 + C[O] (methoxy radical)	401
C-O	CN=C([O])CCc1ccccc1 + [CH3] (methyl radical)	297
C-H	[CH2]N=C(CCc1ccccc1)OC + [H] (hydrogen atom)	376
C-H	CN=C([CH]Cc1ccccc1)OC + [H] (hydrogen atom)	390
C-H	CN=C(C[CH]c1ccccc1)OC + [H] (hydrogen atom)	374
C-H	CN=C(CCc1[c]cccc1)OC + [H] (hydrogen atom)	470
C-H	CN=C(CCc1c[c]ccc1)OC + [H] (hydrogen atom)	471
C-H	CN=C(CCc1cc[c]cc1)OC + [H] (hydrogen atom)	472
C-H	[CH2]OC(CCc1ccccc1)=NC + [H] (hydrogen atom)	412